# Reaction thermochemistry, computed (isolated molecules, 298.15 K, ±0.03 eV)

reaction	type	ΔH (eV)	Gibbs energy of reaction (eV)
CN(C)CN=CCC(N)=O + chlorine, ClCl -> CN(CCl)CN=CCC(N)=O + hydrogen chloride, Cl	chlorination of a saturated carbon	-1.361	-1.357
CN(C)CN=CCC1CC1 + methane, C -> methylcyclopropane, CC1CC1 + CC=NCN(C)C	exchange of groups with methane	0.110	0.009
CN(C)CN=CCC=O + methanol, CO -> COC(O)CC=NCN(C)C	addition of methanol to the carbonyl group	-0.576	0.001
CN(C)CN=CCCc1ccccc1 + chlorine, ClCl -> CN(C)CN=CC(Cl)Cc1ccccc1 + hydrogen chloride, Cl	chlorination of a saturated carbon	-1.245	-1.240